## Calculated isomers (isolated molecules, 298.15 K)

### C7H6F3NO (±0.9 kJ/mol)

isomer: relative enthalpy (kJ/mol)
C#CC/C=N/C(=O)CC(F)(F)F: 0.0
C#CC/C=N\C(=O)CC(F)(F)F: 3.5

### C9H17NO (±0.9 kJ/mol)

CC(C)[C@H]1CCC(=O)[C@@H](N)C1: 0.0
CC(C)[C@H]1CCC(=O)[C@H](N)C1: 4.3

### C5H7NS (±0.7 kJ/mol)

C#CC[C@H]1C[N@]1S: 0.0
C#CC[C@H]1C[N@@]1S: 9.4

### C10H12ClN (±0.9 kJ/mol)

CN(C)/C=C/c1cccc(Cl)c1: 0.0
CN(C)/C=C\c1cccc(Cl)c1: 18.0

### C5H10O2S2 (±0.8 kJ/mol)

C[S@](=O)C[C@H](S)CC=O: 0.0
C[S@](=O)C[C@@H](S)CC=O: 0.4

### C13H16N6O2S (±4 kJ/mol)

O=C([C@H](CC(=O)n1cncn1)c1cnns1)[C@@H]1CCCCN1: 68.5
NN[C@H]1C[C@H](NC(=O)c2cnc3ccncc3n2)SC[C@@H]1O: 0.0
CO[C@H]1[C@H]2NCCC[C@H]2[C@H]1C(=O)Nc1nncc2nsnc12: 151.2
Cc1c(NN)c2c(c3ncnnc13)OCC[C@]2(C)S/C=N\O: 307.0
CC(C)(C)c1nc(S(C)(=O)=O)cnc1/C=N/c1cncnn1: 176.5

### C9H9ClO2 (±0.9 kJ/mol)

C=C(CO/C=C/Cl)c1ccco1: 4.1
C=C(CO/C=C\Cl)c1ccco1: 0.0

### C11H16N4S2 (±3 kJ/mol)

c1nsc(/N=N/[C@H]2CC[C@@H]3CSCC[C@@H]3C2)n1: 0.0
c1cnnc(CN[C@H]2C[C@H]3CSCN[C@H]3S2)c1: 40.8